Reaction thermochemistry (calculated, isolated molecules, 298.15 K, machine-learned potential, ±3 kJ/mol)

reaction	reaction enthalpy (kJ/mol)	Gibbs energy of reaction (kJ/mol)
COCC(N)(O)Cc1ccco1 + O[N+](=O)[O-] -> COCC(N)(O)Cc1occc1[N+](=O)[O-] + O	-124.4	-114.4
COCC(N)(O)Cc1ccco1 + O[N+](=O)[O-] -> COCC(N)(O)Cc1cc([N+](=O)[O-])co1 + O	-116.6	-108.7
COCC(N)(O)Cc1ccco1 + C -> CCOC + NC(O)Cc1ccco1	29.8	19.8
COCC(N)(O)Cc1ccco1 -> COC=C(N)Cc1ccco1 + O	64.7	15.2
COCC(N)(O)Cc1ccco1 + ClCl -> COC(Cl)C(N)(O)Cc1ccco1 + Cl	-136.8	-132.5
COCC(N)(O)Cc1ccco1 + ClCl -> COCC(N)(O)Cc1ccc(Cl)o1 + Cl	-112.3	-109.3
COCC(N)(O)Cc1ccco1 + ClCl -> NC(O)(COCCl)Cc1ccco1 + Cl	-132.5	-127.2
COCC(N)(O)Cc1ccco1 + C -> COCC(C)(N)O + Cc1ccco1	7.6	-2.5
COCCC(N)(O)C1CO1 + ClCl -> COCCC(N)(O)C1(Cl)CO1 + Cl	-135.3	-129.6
COCCC(N)(O)C1CO1 + C -> CCC(N)(O)C1CO1 + COC	23.0	15.9
COCCC(N)(O)C1CO1 -> COCCC(N)=C1CO1 + O	104.9	53.8
COCCC(N)(O)C1CO1 + O -> COCCC(N)(O)C(O)CO	-95.5	-48.1
COCCC(N)(O)C1CO1 -> COCC=C(N)C1CO1 + O	49.3	-0.8
COCCC(N)(O)C1CO1 + C -> CC(N)(O)C1CO1 + CCOC	8.3	-1.8
COCCC(N)(O)C1CO1 + ClCl -> COC(Cl)CC(N)(O)C1CO1 + Cl	-139.9	-136.2
COCCC(N)(O)CO -> COCCC(N)(O)C=O + [H][H]	82.7	42.7
COCCC(N)(O)CO + ClCl -> COC(Cl)CC(N)(O)CO + Cl	-138.8	-136.7
COCCC(N)(O)CO -> COCC=C(N)CO + O	64.1	11.3
COCCC(N)(O)CO + ClCl -> COCC(Cl)C(N)(O)CO + Cl	-119.0	-117.1
COCCC(N)(O)CO -> COCCC(N)=CO + O	56.7	4.8
COCCC(N)(O)CO + C -> CCC(N)(O)CO + COC	33.9	24.4
COCCC(N)(O)CO + C -> CCCOC + NC(O)CO	43.5	29.8
COCCC(N)(O)c1ccc(C#N)cc1 + ClCl -> COCC(Cl)C(N)(O)c1ccc(C#N)cc1 + Cl	-117.4	-114.3
COCCC(N)(O)c1ccc(C#N)cc1 -> COCC=C(N)c1ccc(C#N)cc1 + O	51.2	0.8
COCCC(N)(O)c1ccc(C#N)cc1 + O[N+](=O)[O-] -> COCCC(N)(O)c1ccc(C#N)c([N+](=O)[O-])c1 + O	-92.9	-86.1
COCCC(N)(O)c1ccc(C#N)cc1 + C -> CCC(N)(O)c1ccc(C#N)cc1 + COC	35.8	25.8
COCCC(N)(O)c1ccc(C#N)cc1 + C -> COCCC(N)O + Cc1ccc(C#N)cc1	28.8	12.0
COCCC(N)(O)c1ccc(C#N)cc1 + ClCl -> COCCC(N)(O)c1ccc(C#N)c(Cl)c1 + Cl	-115.9	-112.5
COCCC(N)(O)c1ccc(C#N)cc1 + O[N+](=O)[O-] -> COCCC(N)(O)c1ccc(C#N)cc1[N+](=O)[O-] + O	-96.3	-86.4
COCCC(N)(O)c1ccc(C#N)cc1 + ClCl -> COCCC(N)(O)c1ccc(C#N)cc1Cl + Cl	-97.0	-95.1